Calculated dissociation curves (gas phase, molecules kept rigid in the shapes that they have in contact, zero with the same shapes far apart, ±0.4 kJ/mol)

CC#CC=N and CSC, H···S:

| distance (Å) | interaction energy (kJ/mol) |
| --- | --- |
| 2.19 | -8.0 |
| 2.39 | -16.8 |
| 2.59 | -18.8 |
| 2.79 | -17.7 |
| 2.99 | -15.4 |
| 3.29 | -11.7 |
| 3.59 | -8.7 |
| 4.09 | -5.2 |
| 4.59 | -3.3 |
| 5.59 | -1.5 |
| 6.59 | -0.9 |
| 8.59 | -0.3 |

C#C[C@@H](C)Br and Cl, C···Cl:

| distance (Å) | interaction energy (kJ/mol) |
| --- | --- |
| 3.11 | -6.0 |
| 3.31 | -13.9 |
| 3.51 | -15.7 |
| 3.71 | -14.8 |
| 3.91 | -12.7 |
| 4.21 | -9.4 |
| 4.51 | -6.6 |
| 5.01 | -3.6 |
| 5.51 | -1.9 |
| 6.51 | -0.5 |
| 7.51 | -0.1 |
| 9.51 | 0.1 |

NCSCCF and Oc1ccccc1, N···H:

| distance (Å) | interaction energy (kJ/mol) |
| --- | --- |
| 1.47 | -18.1 |
| 1.67 | -39.6 |
| 1.87 | -44.4 |
| 2.07 | -41.8 |
| 2.27 | -36.4 |
| 2.57 | -27.7 |
| 2.87 | -20.2 |
| 3.37 | -11.6 |
| 3.87 | -6.7 |
| 4.87 | -2.4 |
| 5.87 | -1.0 |
| 7.87 | -0.4 |